Computed deprotonation enthalpies (gas phase, 298.15 K, ±2 kJ/mol)

**CN(C=C[Si](C)(C)C)CN**

ion formed	atom	deprotonation enthalpy (kJ/mol)
CN(C=C[Si](C)(C)C)C[NH-]	N	1589.9

**CN(C=C[Si](C)(C)C)CS(C)=O**

ion formed	atom	deprotonation enthalpy (kJ/mol)
CN(C=C[Si](C)(C)C)[CH-]S(C)=O	C	1525.3
[CH2-]S(=O)CN(C)C=C[Si](C)(C)C	C	1539.2